Calculated positions (Å) and forces (kcal/mol/Å, ±0.2), a distorted molecule. Atoms in the order of the SMILES, hydrogens last

COP(=O)(OC)c1cccc(CC(=O)O)c1

Energy above the relaxed shape: 71.0 kcal/mol

atom x y z Fx Fy Fz
C1 -2.316 -1.018 -1.585 -60.3 58.4 17.8
O2 -2.242 -0.855 -0.125 6.2 -1.7 -31.6
P3 -1.141 -1.754 0.571 -13.6 97.6 65.8
O4 -1.190 -3.132 0.292 1.3 -91.4 -24.6
O5 -1.540 -1.326 2.074 22.2 4.1 -10.0
C6 -2.663 -1.870 2.751 68.1 -117.2 -72.1
C7 0.447 -0.942 0.320 -138.2 116.8 14.7
C8 1.498 -1.649 0.047 39.3 -138.5 -5.6
C9 2.683 -1.173 -0.263 49.1 164.6 -7.3
C10 2.843 0.309 -0.284 -30.2 -34.7 -0.6
C11 1.699 1.071 -0.054 -42.1 43.1 11.2
C12 1.757 2.621 -0.069 -75.2 -15.8 -30.6
C13 0.937 3.269 -1.332 -41.7 -181.5 13.1
O14 0.119 2.536 -2.014 69.2 92.5 54.1
O15 1.311 4.471 -1.504 -23.2 60.8 -36.4
C16 0.407 0.521 0.229 140.7 -116.3 -16.2
H17 -2.441 -2.070 -1.765 10.3 -7.0 -14.5
H18 -3.345 -0.469 -1.834 53.9 -27.9 5.1
H19 -1.482 -0.443 -2.036 -10.8 -19.5 -0.3
H20 -2.541 -1.708 3.727 7.4 18.1 84.7
H21 -2.676 -3.034 2.550 3.7 46.2 15.1
H22 -3.530 -1.576 2.363 -79.8 42.6 -32.5
H23 1.446 -2.760 0.079 -8.4 19.2 0.9
H24 3.559 -1.646 -0.439 49.3 -50.0 -12.1
H25 3.736 0.919 -0.507 -4.5 -25.4 2.6
H26 1.286 3.080 0.835 14.2 -9.5 -14.2
H27 2.722 2.950 -0.228 49.5 19.8 3.1
H28 0.684 4.818 -2.182 16.9 3.4 6.2
H29 -0.417 1.047 0.406 -73.4 49.2 14.0

Bond to hydrogen, length, relaxed length, force on H away from its neighbour:
C1–H17 1.075 1.087 8.1
C1–H18 1.193 1.084 -60.4
C1–H19 1.109 1.091 -18.1
C6–H20 0.997 1.085 86.8
C6–H21 1.181 1.086 -48.1
C6–H22 0.994 1.088 94.9
C8–H23 1.113 1.081 -18.8
C9–H24 1.011 1.080 68.2
C10–H25 1.104 1.083 -18.2
C12–H26 1.118 1.093 -21.4
C12–H27 1.032 1.089 52.1
O15–H28 0.987 0.966 -13.8
C16–H29 0.993 1.082 89.4